Computed geometry (gas phase, Å, at the energy minimum)

20
C5H9NO4S
O -0.248 -1.451 1.087
C -0.817 0.840 0.857
H 1.955 1.634 -1.981
H -1.984 2.481 0.842
H -2.582 1.237 -0.013
H 3.129 0.672 -1.037
H 0.119 -3.398 1.422
H -0.145 -2.594 -1.712
O -1.664 -0.891 -0.569
O 0.068 2.663 -0.458
N -2.113 1.477 0.852
C 2.336 1.408 -0.989
C 0.218 1.555 -0.017
S 0.726 -3.102 -0.834
H -1.321 -3.083 0.413
C -0.292 -2.804 0.615
O 1.306 0.806 -0.193
H -0.404 0.812 1.866
H 2.684 2.324 -0.519
C -0.971 -0.587 0.368

Structure: COC(=O)[C@@H](N)C(=O)OCS

22
C6H13NO2
N 1.666 -0.819 0.942
H 2.596 1.476 -0.047
H 1.814 -0.340 -1.686
C 0.836 0.140 -1.732
C -0.779 -0.931 0.606
H 0.291 0.566 1.653
H 1.698 2.638 -1.034
C 0.449 -0.048 0.765
H 0.087 -0.629 -1.925
C -3.112 -0.995 0.578
O -1.914 -0.231 0.754
H -3.145 -1.422 -0.421
H -3.156 -1.798 1.309
H 1.694 -1.202 1.877
H 0.843 0.824 -2.580
H 1.642 -1.621 0.323
C 1.628 1.954 -0.189
H -3.928 -0.297 0.725
H -0.412 1.403 -0.533
C 0.556 0.904 -0.443
O -0.754 -2.110 0.356
H 1.403 2.539 0.703

Structure: COC(=O)[C@@H](N)C(C)C